## Isomers of C6H6BrNO, computed (gas phase, 298.15 K, ±0.4 kcal/mol)

isomer: enthalpy above the lowest of these (kcal/mol)
C#CC[C@H]1C(=O)N[C@@H]1Br: 37.0
N#CC/C=C/C(=O)CBr: 12.8
C#CCCC(=O)/N=C\Br: 40.7
N#CCC(=O)/C=C/CBr: 12.9
CC#C[C@H]1NC(=O)[C@@H]1Br: 38.0
N#C[C@H]1CC[C@H](Br)C1=O: 0.0